# Computed enthalpies of homolysis of O=CC(CO)CO (gas phase, 298.15 K, ±1.8 kJ/mol)

{"bond": "O-H", "radicals_formed": "[O]CC(C=O)CO + [H] (hydrogen atom)", "enthalpy_of_homolysis_kj_per_mol": 451}
{"bond": "C-O", "radicals_formed": "[CH2]C(C=O)CO + [OH] (hydroxyl radical)", "enthalpy_of_homolysis_kj_per_mol": 402}
{"bond": "C-H", "radicals_formed": "O=CC([CH]O)CO + [H] (hydrogen atom)", "enthalpy_of_homolysis_kj_per_mol": 389}
{"bond": "C-H", "radicals_formed": "O=C[C](CO)CO + [H] (hydrogen atom)", "enthalpy_of_homolysis_kj_per_mol": 385}
{"bond": "C-H", "radicals_formed": "O=[C]C(CO)CO + [H] (hydrogen atom)", "enthalpy_of_homolysis_kj_per_mol": 380}
{"bond": "C-C", "radicals_formed": "[CH]=O (formyl radical) + OC[CH]CO", "enthalpy_of_homolysis_kj_per_mol": 360}
{"bond": "C-C", "radicals_formed": "O=C[CH]CO + [CH2]O", "enthalpy_of_homolysis_kj_per_mol": 336}